Proton affinities, calculated (isolated molecules, 298.15 K, from a machine-learned potential, ±0.02 eV)

**CS(=O)(=O)c1ccc2ccc(N)cc2n1**

| ion formed | atom | proton affinity (eV) |
| --- | --- | --- |
| CS(=O)(=O)c1ccc2ccc(N)cc2[nH+]1 | N | 9.919 |
| CS(=O)(=[OH+])c1ccc2ccc(N)cc2n1 | O | 9.131 |
| CS(=O)(=O)c1ccc2ccc([NH3+])cc2n1 | N | 8.821 |

**COC(=O)CC(=O)CC(F)(F)F**

| ion formed | atom | proton affinity (eV) |
| --- | --- | --- |
| COC(=[OH+])CC(=O)CC(F)(F)F | O | 8.767 |

**C=CCC(C)P(C)(C)=O**

| ion formed | atom | proton affinity (eV) |
| --- | --- | --- |
| C=CCC(C)P(C)(C)=[OH+] | O | 9.837 |